Computed conformers of NC[C@H](N)ON[C@@H]1c2c[nH]nc2N[C@@H]1OCCC(F)(F)F (isolated molecules, atoms numbered as in the SMILES, hydrogens last, ±0.1 kcal/mol):

| conformer | shape | relative energy (kcal/mol) |
| --- | --- | --- |
| 1 | H22-N1-C2-C3 -167°; N1-C2-C3-N4 54°; C2-C3-N4-H27 -26°; C2-C3-O5-N6 -170°; C3-O5-N6-C7 180° | 0.00 |
| 2 | H22-N1-C2-C3 68°; N1-C2-C3-N4 57°; C2-C3-N4-H27 -49°; C2-C3-O5-N6 -74°; C3-O5-N6-C7 -119° | 0.70 |
| 3 | H22-N1-C2-C3 -57°; N1-C2-C3-N4 180°; C2-C3-N4-H27 167°; C2-C3-O5-N6 -174°; C3-O5-N6-C7 132° | 2.24 |
| 4 | H22-N1-C2-C3 -72°; N1-C2-C3-N4 -63°; C2-C3-N4-H27 -63°; C2-C3-O5-N6 -178°; C3-O5-N6-C7 134° | 2.30 |
| 5 | H22-N1-C2-C3 64°; N1-C2-C3-N4 46°; C2-C3-N4-H27 116°; C2-C3-O5-N6 -69°; C3-O5-N6-C7 129° | 2.31 |